Calculated positions (Å), a relaxed molecule. Atoms in the order of the SMILES, hydrogens last

C=C(C)[SiH2]OC

atom x y z
C1 1.754 1.061 0.000
C2 1.034 -0.067 -0.066
C3 1.295 -1.223 0.861
Si4 -0.333 -0.194 -1.320
O5 -1.780 -0.450 -0.593
C6 -2.306 0.485 0.333
H7 1.564 1.894 -0.663
H8 2.560 1.181 0.717
H9 2.080 -0.988 1.580
H10 1.597 -2.109 0.300
H11 0.393 -1.493 1.411
H12 -0.346 1.072 -2.088
H13 -0.149 -1.352 -2.211
H14 -2.483 1.452 -0.143
H15 -3.251 0.098 0.703
H16 -1.628 0.631 1.177

Double bond: C1=C2